Calculated enthalpies of isomers (isolated molecules, 298.15 K, ±1.1 kJ/mol)

C7H11N

isomer	enthalpy above the lowest of these (kJ/mol)
C#CC/C(CC)=N\C	0
C#CC/C(CC)=N/C	0

C14H24N2O7

isomer	enthalpy above the lowest of these (kJ/mol)
CCO[C@@]1(NO)O[C@@](C)(O)[C@@]1(NC(=O)C1CCCCC1)C(=O)O	0
CCO[C@@]1(NO)O[C@@](C)(O)[C@]1(NC(=O)C1CCCCC1)C(=O)O	5
CCO[C@@]1(NO)O[C@](C)(O)[C@@]1(NC(=O)C1CCCCC1)C(=O)O	10
CCO[C@@]1(NO)O[C@](C)(O)[C@]1(NC(=O)C1CCCCC1)C(=O)O	15